Enthalpies of isomers, calculated (isolated molecules, 298.15 K)

C10H12BrNO2 (±0.03 eV)

isomer: ΔH relative to the lowest isomer listed (eV)
O=C(NCBr)OCCc1ccccc1: 0.000
N[C@@H](Br)C(=O)OCCc1ccccc1: 0.243
CO/C(COc1ccccc1)=N/CBr: 1.718

C11H8F5N (±0.03 eV)

FC(F)/N=C/C=C/c1ccc(C(F)(F)F)cc1: 0.000
FC(F)/C=C/C=N/c1ccc(C(F)(F)F)cc1: 0.298

C6H7FO4 (±0.009 eV)

CC(=O)OCC(=O)/C=C(\O)F: 0.000
CC(=O)OCC(=O)/C=C(/O)F: 0.549

C10H9NOS (±0.02 eV)

CSc1ccc2ccc(O)nc2c1: 0.000
CSc1ccc2ccc(O)cc2n1: 0.239
OCc1ccc2ccc(S)nc2c1: 0.459
CSc1nc(-c2ccccc2)co1: 0.929
Sc1coc(Cc2ccccc2)n1: 0.988
Sc1nc(Cc2ccccc2)co1: 1.044
COc1ccc(-c2cncs2)cc1: 1.088
Cc1ccc(-c2cc(S)no2)cc1: 1.786
Sc1cc(Cc2ccccc2)on1: 1.954
CSc1cc(-c2ccccc2)no1: 2.010
Sc1cc(Cc2ccccc2)no1: 2.014
C=C(C)c1cc(-c2cccs2)no1: 2.423

C11H12FNS (±0.03 eV)

CNc1scc2cc(C)c(C)c(F)c12: 0.000
C=Cc1c(CC)cnc2c1S[C@@H](F)C2: 0.090
C=C[C@@H](S/C=C/F)c1ccc(N)cc1: 0.996

C9H13BN2O6S (±0.04 eV)

NC(=O)c1cccc(C[C@@H](OB(O)O)S(N)(=O)=O)c1: 0.000
CS(=O)(=O)[C@@H](Oc1cc(N)ccc1C(N)=O)B(O)O: 1.469

C16H30N2O (±0.013 eV)

NN[C@@H]1CC[C@@]2(CC[C@H]3CCOC3)CCCC[C@@H]2C1: 0.000
NN[C@@H]1CC[C@@]2(CC[C@@H]3CCOC3)CCCC[C@@H]2C1: 0.018
NN[C@@H]1CC[C@@]2(CC[C@@H]3CCOC3)CCCC[C@H]2C1: 0.076
NN[C@@H]1CC[C@@]2(CC[C@H]3CCOC3)CCCC[C@H]2C1: 0.140

C11H11NO2 (±0.03 eV)

C[C@@H](Cc1ccc(C#N)cc1)C(=O)O: 0.000
CC(=O)O[C@@H](C)c1ccc(C#N)cc1: 0.293
O=C[C@@H]1CC(=O)N(c2ccccc2)C1: 0.493
C#Cc1cc(C(C)C)cc(C(=O)O)n1: 1.527
COC(=O)C1=C[C@@H](c2ccncc2)C1: 2.024
C=C[C@@H](C#N)OC/C=C/c1ccco1: 3.226